Proton affinities, calculated (gas phase, 298.15 K, machine-learned potential, ±2 kJ/mol)

**[N-]=[N+]=NC(=O)C=CCBr**

ion formed	atom	proton affinity (kJ/mol)
[N-]=[N+]=NC(=[OH+])C=CCBr	O	821

**[N-]=[N+]=NC(=O)C=CCF**

ion formed	atom	proton affinity (kJ/mol)
[N-]=[N+]=NC(=[OH+])C=CCF	O	824

**[N-]=[N+]=NC(=O)C=CCc1ccccc1**

ion formed	atom	proton affinity (kJ/mol)
[N-]=[N+]=NC(=[OH+])C=CCc1ccccc1	O	850

**[SiH3]C=CCS**

ion formed	atom	proton affinity (kJ/mol)
[SiH3]C=CC[SH2+]	S	789